Effects of one substituent, computed (isolated molecules, 298.15 K, from a machine-learned potential, ±0.6 kcal/mol)

Bond dissociation enthalpy:

{"substituent": "H", "molecule": "CSN1CCCC1=O", "product": "CSN1[CH]CCC1=O + [H]", "bond_dissociation_enthalpy_kcal_per_mol": 93.8}
{"substituent": "bromo", "molecule": "CSN1CC(Br)CC1=O", "product": "CSN1[CH]C(Br)CC1=O + [H]", "bond_dissociation_enthalpy_kcal_per_mol": 88.9}
{"substituent": "formyl", "molecule": "CSN1CC(C=O)CC1=O", "product": "CSN1[CH]C(C=O)CC1=O + [H]", "bond_dissociation_enthalpy_kcal_per_mol": 93.6}
{"substituent": "acetoxy", "molecule": "CSN1CC(OC(C)=O)CC1=O", "product": "CSN1[CH]C(OC(C)=O)CC1=O + [H]", "bond_dissociation_enthalpy_kcal_per_mol": 93.2}
{"substituent": "methoxy", "molecule": "COC1CC(=O)N(SC)C1", "product": "COC1[CH]N(SC)C(=O)C1 + [H]", "bond_dissociation_enthalpy_kcal_per_mol": 93.3}
{"substituent": "amino", "molecule": "CSN1CC(N)CC1=O", "product": "CSN1[CH]C(N)CC1=O + [H]", "bond_dissociation_enthalpy_kcal_per_mol": 94.2}
{"substituent": "ethyl", "molecule": "CCC1CC(=O)N(SC)C1", "product": "CCC1[CH]N(SC)C(=O)C1 + [H]", "bond_dissociation_enthalpy_kcal_per_mol": 93.9}
{"substituent": "chloro", "molecule": "CSN1CC(Cl)CC1=O", "product": "CSN1[CH]C(Cl)CC1=O + [H]", "bond_dissociation_enthalpy_kcal_per_mol": 91.4}

Deprotonation enthalpy:

{"substituent": "amino", "molecule": "Nc1c[nH]c(Cc2ccccc2)n1", "product": "Nc1c[n-]c(Cc2ccccc2)n1", "deprotonation_enthalpy_kcal_per_mol": 348.6}
{"substituent": "vinyl", "molecule": "C=Cc1c[nH]c(Cc2ccccc2)n1", "product": "C=Cc1c[n-]c(Cc2ccccc2)n1", "deprotonation_enthalpy_kcal_per_mol": 342.5}
{"substituent": "formyl", "molecule": "O=Cc1c[nH]c(Cc2ccccc2)n1", "product": "O=Cc1c[n-]c(Cc2ccccc2)n1", "deprotonation_enthalpy_kcal_per_mol": 333.5}
{"substituent": "methoxycarbonyl", "molecule": "COC(=O)c1c[nH]c(Cc2ccccc2)n1", "product": "COC(=O)c1c[n-]c(Cc2ccccc2)n1", "deprotonation_enthalpy_kcal_per_mol": 336.3}
{"substituent": "chloro", "molecule": "Clc1c[nH]c(Cc2ccccc2)n1", "product": "Clc1c[n-]c(Cc2ccccc2)n1", "deprotonation_enthalpy_kcal_per_mol": 339.3}
{"substituent": "acetamido", "molecule": "CC(=O)Nc1c[nH]c(Cc2ccccc2)n1", "product": "CC(=O)Nc1c[n-]c(Cc2ccccc2)n1", "deprotonation_enthalpy_kcal_per_mol": 341.5}
{"substituent": "fluoro", "molecule": "Fc1c[nH]c(Cc2ccccc2)n1", "product": "Fc1c[n-]c(Cc2ccccc2)n1", "deprotonation_enthalpy_kcal_per_mol": 341.7}
{"substituent": "hydroxy", "molecule": "Oc1c[nH]c(Cc2ccccc2)n1", "product": "Oc1c[n-]c(Cc2ccccc2)n1", "deprotonation_enthalpy_kcal_per_mol": 346.1}

{"substituent": "trifluoromethyl", "molecule": "CC(=O)OCNS(=O)(=O)CC(F)(F)F", "product": "CC(=O)OCNS(=O)(=O)[CH-]C(F)(F)F", "deprotonation_enthalpy_kcal_per_mol": 342.7}
{"substituent": "carboxy", "molecule": "CC(=O)OCNS(=O)(=O)CC(=O)O", "product": "CC(=O)OCNS(=O)(=O)[CH-]C(=O)O", "deprotonation_enthalpy_kcal_per_mol": 335.8}
{"substituent": "methoxy", "molecule": "COCS(=O)(=O)NCOC(C)=O", "product": "CO[CH-]S(=O)(=O)NCOC(C)=O", "deprotonation_enthalpy_kcal_per_mol": 364.6}
{"substituent": "nitro", "molecule": "CC(=O)OCNS(=O)(=O)C[N+](=O)[O-]", "product": "CC(=O)OCNS(=O)(=O)[CH-][N+](=O)[O-]", "deprotonation_enthalpy_kcal_per_mol": 324.7}
{"substituent": "methyl", "molecule": "CCS(=O)(=O)NCOC(C)=O", "product": "C[CH-]S(=O)(=O)NCOC(C)=O", "deprotonation_enthalpy_kcal_per_mol": 364.9}
{"substituent": "methoxycarbonyl", "molecule": "COC(=O)CS(=O)(=O)NCOC(C)=O", "product": "COC(=O)[CH-]S(=O)(=O)NCOC(C)=O", "deprotonation_enthalpy_kcal_per_mol": 341.0}
{"substituent": "chloro", "molecule": "CC(=O)OCNS(=O)(=O)CCl", "product": "CC(=O)OCNS(=O)(=O)[CH-]Cl", "deprotonation_enthalpy_kcal_per_mol": 354.9}
{"substituent": "ethynyl", "molecule": "C#CCS(=O)(=O)NCOC(C)=O", "product": "C#C[CH-]S(=O)(=O)NCOC(C)=O", "deprotonation_enthalpy_kcal_per_mol": 347.2}